Geometry (calculated, isolated molecules, Å, at the energy minimum):

**CC(=O)C/C=N\C(=O)C[Si](C)(C)C, C9H17NO2Si**

Rotational constants (GHz): 1.681, 0.288, 0.273

30
CC(=O)C/C=N\C(=O)C[Si](C)(C)C
C 4.111 1.509 -0.287
C 3.724 0.992 -1.640
O 4.507 0.498 -2.419
C 2.240 1.076 -2.001
C 1.635 -0.284 -1.784
N 0.775 -0.609 -0.908
C 0.312 0.330 0.036
O 1.039 0.755 0.911
C -1.147 0.616 -0.048
Si -2.177 -0.679 0.893
C -1.432 -0.909 2.583
C -3.908 0.006 1.017
C -2.173 -2.278 -0.061
H 3.451 1.084 0.471
H 5.151 1.278 -0.082
H 3.960 2.589 -0.264
H 2.180 1.319 -3.062
H 1.733 1.831 -1.406
H 2.000 -1.069 -2.441
H -1.332 1.587 0.411
H -1.483 0.623 -1.086
H -2.024 -1.612 3.171
H -0.415 -1.298 2.515
H -1.387 0.035 3.128
H -4.334 0.185 0.029
H -3.922 0.949 1.565
H -4.564 -0.692 1.539
H -1.155 -2.634 -0.215
H -2.731 -3.049 0.474
H -2.634 -2.151 -1.042

**CC(=O)[C@@H]1CCCc2ccc(C=O)cc21, C13H14O2**

Rotational constants (GHz): 0.871, 0.464, 0.330

29
CC(=O)[C@@H]1CCCc2ccc(C=O)cc21
C 1.436 -2.407 0.715
C 2.030 -1.259 -0.064
O 2.923 -1.435 -0.864
C 1.472 0.134 0.190
C 1.564 0.514 1.669
C 0.787 1.795 1.933
C -0.694 1.547 1.690
C -0.957 0.895 0.356
C -2.244 0.963 -0.195
C -2.537 0.391 -1.417
C -1.523 -0.258 -2.126
C -1.792 -0.865 -3.445
O -2.874 -0.862 -3.988
C -0.244 -0.329 -1.591
C 0.054 0.231 -0.345
H 1.636 -3.337 0.190
H 1.913 -2.454 1.695
H 0.366 -2.277 0.869
H 2.105 0.811 -0.388
H 2.613 0.623 1.945
H 1.144 -0.282 2.288
H 1.146 2.585 1.269
H 0.946 2.135 2.956
H -1.084 0.901 2.482
H -1.259 2.478 1.747
H -3.017 1.484 0.355
H -3.528 0.443 -1.846
H -0.919 -1.339 -3.927
H 0.538 -0.827 -2.155

**CCOc1cc(C(F)(F)F)cnn1, C7H7F3N2O**

Rotational constants (GHz): 1.883, 0.390, 0.343

20
CCOc1cc(C(F)(F)F)cnn1
C 1.255 3.560 -0.232
C 1.009 2.309 0.570
O 0.424 1.353 -0.333
C 0.093 0.164 0.179
C -0.448 -0.774 -0.721
C -0.785 -1.983 -0.189
C -1.363 -3.089 -1.022
F -2.565 -3.458 -0.569
F -0.581 -4.173 -0.990
F -1.504 -2.731 -2.298
C -0.572 -2.188 1.186
N -0.058 -1.266 1.974
N 0.282 -0.070 1.463
H 1.711 4.318 0.402
H 1.924 3.359 -1.066
H 0.320 3.954 -0.624
H 0.324 2.479 1.399
H 1.928 1.889 0.976
H -0.573 -0.529 -1.764
H -0.823 -3.126 1.660

**OCC[C@@H]1O[C@@H]1S, C4H8O2S**

Rotational constants (GHz): 4.156, 1.235, 1.194

15
OCC[C@@H]1O[C@@H]1S
O 1.299 -1.948 0.001
C 1.817 -0.654 -0.231
C 0.733 0.336 -0.637
C -0.141 0.680 0.535
O -0.892 -0.409 1.119
C -1.604 0.665 0.505
S -2.468 0.372 -1.020
H 0.485 -1.853 0.504
H 2.547 -0.754 -1.031
H 2.345 -0.281 0.655
H 1.194 1.257 -1.001
H 0.149 -0.098 -1.448
H 0.322 1.314 1.285
H -2.144 1.285 1.209
H -3.641 0.089 -0.445

**NC(=O)c1ncnc2c1[C@@H](/C=N\O)CO2, C8H8N4O3**

Rotational constants (GHz): 0.869, 0.555, 0.355

23
NC(=O)c1ncnc2c1[C@@H](/C=N\O)CO2
N -2.111 -2.802 -0.591
C -1.125 -1.893 -0.682
O -0.341 -1.798 -1.611
C -1.045 -0.957 0.490
N -1.947 -1.112 1.484
C -1.852 -0.281 2.510
N -0.950 0.697 2.694
C -0.088 0.806 1.708
C -0.077 0.015 0.553
C 1.035 0.471 -0.340
C 0.560 1.027 -1.653
N 1.328 1.521 -2.542
O 2.669 1.458 -2.118
C 1.710 1.549 0.555
O 0.881 1.720 1.736
H -2.702 -2.801 0.221
H -2.225 -3.473 -1.327
H -2.581 -0.402 3.299
H 1.734 -0.335 -0.558
H -0.490 1.020 -1.910
H 3.138 1.819 -2.873
H 2.695 1.235 0.890
H 1.782 2.514 0.066

**CC(C)OCC[C@@]1(N)Cc2cccc(C(N)=O)c2[C@@H]1C, C16H24N2O2**

Rotational constants (GHz): 0.440, 0.284, 0.210

44
CC(C)OCC[C@@]1(N)Cc2cccc(C(N)=O)c2[C@@H]1C
C -3.734 0.993 -0.390
C -2.740 1.941 0.244
C -2.552 3.190 -0.602
O -1.521 1.217 0.406
C -0.569 1.906 1.209
C 0.569 0.990 1.616
C 1.666 0.727 0.574
N 2.322 1.993 0.270
C 2.675 -0.263 1.184
C 2.042 -1.599 0.911
C 2.308 -2.820 1.509
C 1.593 -3.944 1.098
C 0.614 -3.831 0.120
C 0.323 -2.595 -0.467
C -0.796 -2.578 -1.462
N -1.568 -1.456 -1.477
O -1.013 -3.524 -2.199
C 1.062 -1.478 -0.081
C 1.083 -0.069 -0.631
C 1.964 -0.022 -1.880
H -4.717 1.458 -0.440
H -3.813 0.073 0.188
H -3.424 0.748 -1.406
H -3.096 2.228 1.241
H -1.891 3.912 -0.127
H -3.514 3.676 -0.762
H -2.136 2.918 -1.573
H -1.074 2.267 2.112
H -0.192 2.787 0.680
H 0.142 0.041 1.946
H 1.060 1.449 2.476
H 1.700 2.608 -0.239
H 3.121 1.835 -0.331
H 2.848 -0.072 2.243
H 3.640 -0.177 0.675
H 3.060 -2.903 2.283
H 1.792 -4.907 1.547
H 0.050 -4.694 -0.202
H -2.400 -1.504 -2.038
H -1.533 -0.783 -0.730
H 0.104 0.318 -0.892
H 2.018 0.987 -2.288
H 1.549 -0.673 -2.648
H 2.977 -0.367 -1.667